Isomers of C3H8O3Si, calculated (gas phase, 298.15 K, from a machine-learned potential, ±0.014 eV)

isomer: relative enthalpy (eV)
O=C(CO)OC[SiH3]: 0.000
O=C[C@@H](O)[C@H](O)[SiH3]: 0.528